# Conformers, calculated (isolated molecules, atoms numbered as in the SMILES, hydrogens last, from a machine-learned potential, ±0.004 eV)

## C#CCC/C=C/c1ccco1

| conformer | shape | ΔE (eV) |
| --- | --- | --- |
| 1 | C2-C3-C4-C5 179°; C3-C4-C5-C6 118°; C5-C6-C7-C8 -179° | 0.000 |
| 2 | C2-C3-C4-C5 -63°; C3-C4-C5-C6 -120°; C5-C6-C7-C8 -179° | 0.004 |
| 3 | C2-C3-C4-C5 -66°; C3-C4-C5-C6 115°; C5-C6-C7-C8 180° | 0.011 |
| 4 | C2-C3-C4-C5 -180°; C3-C4-C5-C6 0°; C5-C6-C7-C8 -180° | 0.016 |
| 5 | C2-C3-C4-C5 -69°; C3-C4-C5-C6 0°; C5-C6-C7-C8 179° | 0.028 |

## C#CCC/C=C\c1ccco1

| conformer | shape | ΔE (eV) |
| --- | --- | --- |
| 1 | C2-C3-C4-C5 179°; C3-C4-C5-C6 86°; C5-C6-C7-C8 174° | 0.000 |
| 2 | C2-C3-C4-C5 62°; C3-C4-C5-C6 89°; C5-C6-C7-C8 175° | 0.007 |
| 3 | C2-C3-C4-C5 -62°; C3-C4-C5-C6 -107°; C5-C6-C7-C8 -175° | 0.013 |
| 4 | C2-C3-C4-C5 -64°; C3-C4-C5-C6 110°; C5-C6-C7-C8 180° | 0.031 |

## O=C1OC[C@@H](CCO)[C@@H]1c1ccc(F)cc1

| conformer | shape | ΔE (eV) |
| --- | --- | --- |
| 1 | C4-C5-C6-C7 -70°; C5-C6-C7-O8 64°; C6-C7-O8-H24 179°; C5-C9-C10-C11 105° | 0.000 |
| 2 | C4-C5-C6-C7 178°; C5-C6-C7-O8 55°; C6-C7-O8-H24 -86°; C5-C9-C10-C11 -58° | 0.018 |
| 3 | C4-C5-C6-C7 -60°; C5-C6-C7-O8 -57°; C6-C7-O8-H24 -177°; C5-C9-C10-C11 107° | 0.040 |
| 4 | C4-C5-C6-C7 -62°; C5-C6-C7-O8 -56°; C6-C7-O8-H24 -68°; C5-C9-C10-C11 106° | 0.047 |
| 5 | C4-C5-C6-C7 -67°; C5-C6-C7-O8 -61°; C6-C7-O8-H24 -179°; C5-C9-C10-C11 177° | 0.052 |

## O=C1OC[C@@H](CCO)[C@H]1c1ccc(F)cc1

| conformer | shape | ΔE (eV) |
| --- | --- | --- |
| 1 | C4-C5-C6-C7 -71°; C5-C6-C7-O8 63°; C6-C7-O8-H24 176°; C5-C9-C10-C11 81° | 0.000 |
| 2 | C4-C5-C6-C7 -85°; C5-C6-C7-O8 60°; C6-C7-O8-H24 177°; C5-C9-C10-C11 -81° | 0.011 |
| 3 | C4-C5-C6-C7 55°; C5-C6-C7-O8 -71°; C6-C7-O8-H24 88°; C5-C9-C10-C11 -66° | 0.015 |
| 4 | C4-C5-C6-C7 -67°; C5-C6-C7-O8 64°; C6-C7-O8-H24 74°; C5-C9-C10-C11 82° | 0.020 |
| 5 | C4-C5-C6-C7 -163°; C5-C6-C7-O8 -58°; C6-C7-O8-H24 -60°; C5-C9-C10-C11 65° | 0.031 |